Computed forces (±0.9 kJ/mol/Å), one bond to hydrogen stretched or pressed. Atoms in the order of the SMILES, hydrogens last

molecule,bond,relaxed length (Å),length (Å),"force on H, away from its neighbour (kJ/mol/Å)",energy above the relaxed shape (kJ/mol)
CC(C)[C@@H]1CC[C@@H](CC(=O)O)C1=O,C3–H19,1.092,1.309,-375.8,50.2
C=C[C@@H](CO)S/C=C\c1ccncc1,C3–H18,1.092,1.420,-418.0,93.4
CC#CCC(=O)OCN(C)C,C1–H13,1.089,1.002,360.0,14.4
CC(C)(C)[C@@H](O)/C=C\[Si](C)(C)C,C1–H15,1.091,1.004,354.6,14.2